Computed enthalpies of homolysis (gas phase, 298.15 K, ±0.02 eV):

CC(N)(C#N)C#N

| bond | radicals formed | enthalpy of homolysis (eV) |
| --- | --- | --- |
| C-H | [CH2]C(N)(C#N)C#N + [H] (hydrogen atom) | 4.549 |
| N-H | CC([NH])(C#N)C#N + [H] (hydrogen atom) | 4.549 |
| C-C | C[C](N)C#N + [C]#N | 4.107 |
| C-N | C[C](C#N)C#N + [NH2] (amino radical) | 3.049 |
| C-C | [CH3] (methyl radical) + N#C[C](N)C#N | 2.932 |

CC(N)(C#N)C(F)(F)F

| bond | radicals formed | enthalpy of homolysis (eV) |
| --- | --- | --- |
| C-F | CC(N)(C#N)[C](F)F + [F] (fluorine atom) | 5.497 |
| C-C | C[C](N)C(F)(F)F + [C]#N | 4.589 |
| N-H | CC([NH])(C#N)C(F)(F)F + [H] (hydrogen atom) | 4.539 |
| C-H | [CH2]C(N)(C#N)C(F)(F)F + [H] (hydrogen atom) | 4.531 |
| C-N | C[C](C#N)C(F)(F)F + [NH2] (amino radical) | 3.441 |
| C-C | C[C](N)C#N + F[C](F)F | 3.415 |
| C-C | [CH3] (methyl radical) + N#C[C](N)C(F)(F)F | 3.297 |